Computed reaction enthalpies from bond strengths (gas phase, 298.15 K, bond dissociation enthalpies in kJ/mol, ±3 kJ/mol):

CC(=O)NC1CCN(S(C)(=O)=O)C1 + CCl (chloromethane) -> CS(C)(=O)=O (dimethyl sulfone) + CC(=O)NC1CCN(Cl)C1; broken S-N in CC(=O)NC1CCN(S(C)(=O)=O)C1 294.2, C-Cl in CCl (chloromethane) 349.7; formed S-C in CS(C)(=O)=O (dimethyl sulfone) 302.3, N-Cl in CC(=O)NC1CCN(Cl)C1 232.6; ΔH 643.9 - 534.9 = 109.0 kJ/mol

CC(=O)OCNS(=O)(=O)c1cccc([N+](=O)[O-])c1 + Br (hydrogen bromide) -> CC(=O)OBr + CNS(=O)(=O)c1cccc([N+](=O)[O-])c1; broken O-C in CC(=O)OCNS(=O)(=O)c1cccc([N+](=O)[O-])c1 364.6, Br-H in Br (hydrogen bromide) 364.7; formed O-Br in CC(=O)OBr 177.8, C-H in CNS(=O)(=O)c1cccc([N+](=O)[O-])c1 398.8; ΔH 729.3 - 576.6 = 152.7 kJ/mol